Relaxed molecules, calculated positions (bohr). Atoms in the order of the SMILES, hydrogens last

CS(=O)(=O)[C@H]1C=CCC[C@H]1Br

22
CS(=O)(=O)[C@H]1C=CCC[C@H]1Br
C 4.771 1.218 2.073
S 3.085 -1.648 2.310
O 4.392 -3.561 0.904
O 2.541 -2.019 4.943
C 0.048 -1.240 0.840
C -1.387 0.992 1.836
C -3.143 2.163 0.458
C -3.858 1.382 -2.171
C -2.760 -1.188 -2.885
C -0.036 -1.474 -2.022
Br 2.015 1.073 -3.773
H 6.368 0.970 3.344
H 3.581 2.761 2.722
H 5.390 1.507 0.144
H -0.824 -2.981 1.567
H -1.001 1.570 3.760
H -4.128 3.763 1.265
H -3.212 2.824 -3.501
H -5.911 1.321 -2.335
H -2.889 -1.499 -4.914
H -3.842 -2.682 -1.953
H 0.799 -3.251 -2.611

O=[N+]([O-])c1ccc([C@H](Br)c2ccccc2)cc1

27
O=[N+]([O-])c1ccc([C@H](Br)c2ccccc2)cc1
O 3.098 -9.814 1.652
N 2.886 -7.850 2.849
O 3.108 -7.672 5.142
C 2.321 -5.534 1.431
C 2.088 -5.676 -1.175
C 1.551 -3.475 -2.494
C 1.244 -1.181 -1.230
C 0.695 1.159 -2.750
Br 3.949 2.603 -3.836
C -0.943 3.080 -1.439
C 0.008 4.949 0.154
C -1.630 6.569 1.418
C -4.227 6.345 1.097
C -5.186 4.493 -0.500
C -3.550 2.871 -1.761
C 1.471 -1.108 1.394
C 2.022 -3.290 2.743
H 2.328 -7.466 -2.116
H 1.384 -3.536 -4.530
H -0.184 0.619 -4.526
H 2.029 5.155 0.378
H -0.870 8.015 2.644
H -5.492 7.614 2.075
H -7.202 4.317 -0.776
H -4.302 1.431 -3.005
H 1.204 0.653 2.393
H 2.207 -3.274 4.772